Electron affinities of radicals, calculated (gas phase, 298.15 K, machine-learned potential, ±0.5 kcal/mol)

{"radical": "CC(C)(C)c1cccc([O])n1", "anion": "CC(C)(C)c1cccc([O-])n1", "electron_affinity_kcal_per_mol": 62.6}